## Proton affinities, computed (isolated molecules, 298.15 K, machine-learned potential, ±0.5 kcal/mol)

### NC(=O)c1ccnc(C(=O)O)n1

ion formed: atom, proton affinity (kcal/mol)
NC(=O)c1cc[nH+]c(C(=O)O)n1: N, 209.3
NC(=O)c1ccnc(C(=O)O)[nH+]1: N, 208.2
NC(=[OH+])c1ccnc(C(=O)O)n1: O, 201.7
NC(=O)c1ccnc(C(O)=[OH+])n1: O, 197.1

### O=C(O)CC=NCC(F)(F)F

O=C(O)CC=[NH+]CC(F)(F)F: N, 216.5

### c1cc(-c2ccncn2)ccn1

c1cc(-c2cc[nH+]cc2)ncn1: N, 223.5
c1cc(-c2cc[nH+]cn2)ccn1: N, 215.0
c1cc(-c2ccnc[nH+]2)ccn1: N, 213.5

### CC(C)(C)C1CCC(C#N)C(C=O)C1

CC(C)(C)C1CCC(C#[NH+])C(C=O)C1: N, 198.5
CC(C)(C)C1CCC(C#N)C(C=[OH+])C1: O, 191.8